Proton affinities, computed (gas phase, 298.15 K, machine-learned potential, ±0.5 kcal/mol)

CC(=O)c1c(F)nc(P(C)C)nc1CCO

{"ion_formed": "CC(=O)c1c(F)nc(P(C)C)[nH+]c1CCO", "atom": "N", "proton_affinity_kcal_per_mol": 225.6}
{"ion_formed": "CC(=O)c1c(F)nc([PH+](C)C)nc1CCO", "atom": "P", "proton_affinity_kcal_per_mol": 223.7}
{"ion_formed": "CC(=[OH+])c1c(F)nc(P(C)C)nc1CCO", "atom": "O", "proton_affinity_kcal_per_mol": 215.1}
{"ion_formed": "CC(=O)c1c(CCO)nc(P(C)C)[nH+]c1F", "atom": "N", "proton_affinity_kcal_per_mol": 213.7}

CC(CC#N)N=[N+]=[N-]

{"ion_formed": "CC(CC#[NH+])N=[N+]=[N-]", "atom": "N", "proton_affinity_kcal_per_mol": 189.4}